**Bond lengths and angles (computed, gas phase, atoms numbered as in the SMILES, hydrogens last)**

CN(C)[C@H]1CC[C@H](/C=C/[C@H]2CC[C@H]3CCCC[C@@H]3C2)C1:

{"bond": "C1-N2", "length_angstrom": 1.454}
{"bond": "N2-C3", "length_angstrom": 1.454}
{"bond": "N2-C4", "length_angstrom": 1.460}
{"bond": "C4-C5", "length_angstrom": 1.534}
{"bond": "C5-C6", "length_angstrom": 1.523}
{"bond": "C6-C7", "length_angstrom": 1.532}
{"bond": "C7-C8", "length_angstrom": 1.498}
{"bond": "C8=C9", "length_angstrom": 1.334}
{"bond": "C9-C10", "length_angstrom": 1.501}
{"bond": "C10-C11", "length_angstrom": 1.521}
{"bond": "C11-C12", "length_angstrom": 1.535}
{"bond": "C12-C13", "length_angstrom": 1.536}
{"bond": "C13-C14", "length_angstrom": 1.526}
{"bond": "C14-C15", "length_angstrom": 1.523}
{"bond": "C15-C16", "length_angstrom": 1.524}
{"bond": "C16-C17", "length_angstrom": 1.523}
{"bond": "C17-C18", "length_angstrom": 1.527}
{"bond": "C18-C19", "length_angstrom": 1.539}
{"bond": "C7-C20", "length_angstrom": 1.535}
{"bond": "C20-C4", "length_angstrom": 1.549}
{"bond": "C19-C10", "length_angstrom": 1.541}
{"bond": "C18-C13", "length_angstrom": 1.528}
{"bond": "C1-H21", "length_angstrom": 1.089}
{"bond": "C1-H22", "length_angstrom": 1.087}
{"bond": "C1-H23", "length_angstrom": 1.102}
{"bond": "C3-H24", "length_angstrom": 1.089}
{"bond": "C3-H25", "length_angstrom": 1.087}
{"bond": "C3-H26", "length_angstrom": 1.102}
{"bond": "C4-H27", "length_angstrom": 1.105}
{"bond": "C5-H28", "length_angstrom": 1.093}
{"bond": "C5-H29", "length_angstrom": 1.089}
{"bond": "C6-H30", "length_angstrom": 1.090}
{"bond": "C6-H31", "length_angstrom": 1.093}
{"bond": "C7-H32", "length_angstrom": 1.097}
{"bond": "C8-H33", "length_angstrom": 1.086}
{"bond": "C9-H34", "length_angstrom": 1.086}
{"bond": "C10-H35", "length_angstrom": 1.097}
{"bond": "C11-H36", "length_angstrom": 1.094}
{"bond": "C11-H37", "length_angstrom": 1.091}
{"bond": "C12-H38", "length_angstrom": 1.093}
{"bond": "C12-H39", "length_angstrom": 1.092}
{"bond": "C13-H40", "length_angstrom": 1.098}
{"bond": "C14-H41", "length_angstrom": 1.096}
{"bond": "C14-H42", "length_angstrom": 1.093}
{"bond": "C15-H43", "length_angstrom": 1.094}
{"bond": "C15-H44", "length_angstrom": 1.091}
{"bond": "C16-H45", "length_angstrom": 1.091}
{"bond": "C16-H46", "length_angstrom": 1.094}
{"bond": "C17-H47", "length_angstrom": 1.096}
{"bond": "C17-H48", "length_angstrom": 1.093}
{"bond": "C18-H49", "length_angstrom": 1.098}
{"bond": "C19-H50", "length_angstrom": 1.093}
{"bond": "C19-H51", "length_angstrom": 1.094}
{"bond": "C20-H52", "length_angstrom": 1.090}
{"bond": "C20-H53", "length_angstrom": 1.089}

{"angle": "C1-N2-C3", "value_degrees": 108.5}
{"angle": "C1-N2-C4", "value_degrees": 111.0}
{"angle": "C3-N2-C4", "value_degrees": 110.2}
{"angle": "N2-C4-C5", "value_degrees": 113.3}
{"angle": "N2-C4-C20", "value_degrees": 112.5}
{"angle": "C5-C4-C20", "value_degrees": 105.0}
{"angle": "C4-C5-C6", "value_degrees": 103.7}
{"angle": "C5-C6-C7", "value_degrees": 102.2}
{"angle": "C6-C7-C8", "value_degrees": 114.1}
{"angle": "C6-C7-C20", "value_degrees": 103.3}
{"angle": "C8-C7-C20", "value_degrees": 117.1}
{"angle": "C7-C8-C9", "value_degrees": 126.3}
{"angle": "C8-C9-C10", "value_degrees": 126.2}
{"angle": "C9-C10-C11", "value_degrees": 115.4}

CN(C)[C@H]1CC[C@H](/C=C\[C@@H]2CC[C@@H]3CCCC[C@H]3C2)C1:

{"bond": "C1-N2", "length_angstrom": 1.454}
{"bond": "N2-C3", "length_angstrom": 1.453}
{"bond": "N2-C4", "length_angstrom": 1.458}
{"bond": "C4-C5", "length_angstrom": 1.531}
{"bond": "C5-C6", "length_angstrom": 1.522}
{"bond": "C6-C7", "length_angstrom": 1.534}
{"bond": "C7-C8", "length_angstrom": 1.494}
{"bond": "C8=C9", "length_angstrom": 1.337}
{"bond": "C9-C10", "length_angstrom": 1.507}
{"bond": "C10-C11", "length_angstrom": 1.533}
{"bond": "C11-C12", "length_angstrom": 1.526}
{"bond": "C12-C13", "length_angstrom": 1.524}
{"bond": "C13-C14", "length_angstrom": 1.525}
{"bond": "C14-C15", "length_angstrom": 1.524}
{"bond": "C15-C16", "length_angstrom": 1.525}
{"bond": "C16-C17", "length_angstrom": 1.525}
{"bond": "C17-C18", "length_angstrom": 1.525}
{"bond": "C18-C19", "length_angstrom": 1.524}
{"bond": "C7-C20", "length_angstrom": 1.547}
{"bond": "C20-C4", "length_angstrom": 1.546}
{"bond": "C19-C10", "length_angstrom": 1.536}
{"bond": "C18-C13", "length_angstrom": 1.531}
{"bond": "C1-H21", "length_angstrom": 1.102}
{"bond": "C1-H22", "length_angstrom": 1.089}
{"bond": "C1-H23", "length_angstrom": 1.087}
{"bond": "C3-H24", "length_angstrom": 1.089}
{"bond": "C3-H25", "length_angstrom": 1.102}
{"bond": "C3-H26", "length_angstrom": 1.087}
{"bond": "C4-H27", "length_angstrom": 1.106}
{"bond": "C5-H28", "length_angstrom": 1.093}
{"bond": "C5-H29", "length_angstrom": 1.089}
{"bond": "C6-H30", "length_angstrom": 1.089}
{"bond": "C6-H31", "length_angstrom": 1.094}
{"bond": "C7-H32", "length_angstrom": 1.091}
{"bond": "C8-H33", "length_angstrom": 1.087}
{"bond": "C9-H34", "length_angstrom": 1.085}
{"bond": "C10-H35", "length_angstrom": 1.092}
{"bond": "C11-H36", "length_angstrom": 1.092}
{"bond": "C11-H37", "length_angstrom": 1.094}
{"bond": "C12-H38", "length_angstrom": 1.095}
{"bond": "C12-H39", "length_angstrom": 1.093}
{"bond": "C13-H40", "length_angstrom": 1.100}
{"bond": "C14-H41", "length_angstrom": 1.093}
{"bond": "C14-H42", "length_angstrom": 1.096}
{"bond": "C15-H43", "length_angstrom": 1.091}
{"bond": "C15-H44", "length_angstrom": 1.094}
{"bond": "C16-H45", "length_angstrom": 1.094}
{"bond": "C16-H46", "length_angstrom": 1.091}
{"bond": "C17-H47", "length_angstrom": 1.096}
{"bond": "C17-H48", "length_angstrom": 1.093}
{"bond": "C18-H49", "length_angstrom": 1.099}
{"bond": "C19-H50", "length_angstrom": 1.093}
{"bond": "C19-H51", "length_angstrom": 1.096}
{"bond": "C20-H52", "length_angstrom": 1.090}
{"bond": "C20-H53", "length_angstrom": 1.091}

{"angle": "C1-N2-C3", "value_degrees": 108.9}
{"angle": "C1-N2-C4", "value_degrees": 110.2}
{"angle": "C3-N2-C4", "value_degrees": 111.1}
{"angle": "N2-C4-C5", "value_degrees": 113.7}
{"angle": "N2-C4-C20", "value_degrees": 112.4}
{"angle": "C5-C4-C20", "value_degrees": 104.6}
{"angle": "C4-C5-C6", "value_degrees": 103.1}
{"angle": "C5-C6-C7", "value_degrees": 102.9}
{"angle": "C6-C7-C8", "value_degrees": 113.8}
{"angle": "C6-C7-C20", "value_degrees": 103.6}
{"angle": "C8-C7-C20", "value_degrees": 113.4}
{"angle": "C7-C8-C9", "value_degrees": 126.7}
{"angle": "C8-C9-C10", "value_degrees": 125.6}
{"angle": "C9-C10-C11", "value_degrees": 111.4}